# Conformers, computed (isolated molecules, atoms numbered as in the SMILES, hydrogens last, ±0.1 kcal/mol)

## O=C1C[C@@H](CCl)C(=O)N1

conformer: shape | ΔE (kcal/mol)
- 1: C3-C4-C5-Cl6 56° | 0.00
- 2: C3-C4-C5-Cl6 -66° | 0.54
- 3: C3-C4-C5-Cl6 -165° | 3.83

15
O=C1C[C@@H](CCl)C(=O)N1 conformer 1, 0.00 kcal/mol
O 0.661 2.317 -1.775
C 0.367 1.510 -0.934
C -0.530 0.297 -1.083
C -0.601 -0.332 0.311
C -0.227 -1.798 0.403
Cl 1.407 -2.088 -0.258
C 0.338 0.510 1.169
O 0.615 0.323 2.326
N 0.810 1.537 0.380
H -1.496 0.616 -1.465
H -0.076 -0.368 -1.816
H -1.598 -0.227 0.744
H -0.913 -2.418 -0.165
H -0.207 -2.115 1.441
H 1.449 2.236 0.723

15
O=C1C[C@@H](CCl)C(=O)N1 conformer 2, 0.54 kcal/mol
O 0.687 1.058 -2.754
C 0.280 0.557 -1.741
C 1.074 0.155 -0.513
C 0.076 -0.553 0.404
C 0.030 -0.046 1.830
Cl 1.568 -0.391 2.662
C -1.281 -0.340 -0.260
O -2.360 -0.634 0.186
N -1.051 0.255 -1.484
H 1.919 -0.460 -0.809
H 1.476 1.061 -0.058
H 0.252 -1.630 0.423
H -0.114 1.032 1.861
H -0.764 -0.532 2.387
H -1.792 0.469 -2.134

15
O=C1C[C@@H](CCl)C(=O)N1 conformer 3, 3.83 kcal/mol
O -2.172 -2.119 -0.469
C -1.367 -1.291 -0.131
C -0.113 -0.861 -0.865
C 0.649 0.033 0.120
C 1.241 1.271 -0.530
Cl 2.456 2.061 0.500
C -0.380 0.351 1.202
O -0.314 1.180 2.069
N -1.445 -0.518 1.014
H 0.445 -1.731 -1.201
H -0.430 -0.306 -1.750
H 1.449 -0.529 0.603
H 1.746 0.998 -1.452
H 0.472 2.007 -0.749
H -2.236 -0.547 1.637

## Oc1ncnc2cc(/N=N/[C@@H]3CN[C@H]4OCCC[C@H]4C3)ccc12

- 1: H24-O1-C2-N3 0°; C7-C8-N9-N10 -179°; N9-N10-C11-C12 -130° | 0.00
- 2: H24-O1-C2-N3 0°; C7-C8-N9-N10 30°; N9-N10-C11-C12 -118° | 0.89
- 3: H24-O1-C2-N3 0°; C7-C8-N9-N10 165°; N9-N10-C11-C12 -133° | 1.78
- 4: H24-O1-C2-N3 0°; C7-C8-N9-N10 -23°; N9-N10-C11-C12 129° | 1.98
- 5: H24-O1-C2-N3 0°; C7-C8-N9-N10 -178°; N9-N10-C11-C12 -130° | 2.23

## CCOc1cccc(N(C(=O)O)S(=O)(=O)c2nnns2)c1

- 1: C1-C2-O3-C4 -179°; C2-O3-C4-C5 179°; C7-C8-N9-C10 96°; C8-N9-C10-O11 165°; N9-C10-O12-H30 179° | 0.00
- 2: C1-C2-O3-C4 -77°; C2-O3-C4-C5 176°; C7-C8-N9-C10 97°; C8-N9-C10-O11 164°; N9-C10-O12-H30 179° | 0.64
- 3: C1-C2-O3-C4 -179°; C2-O3-C4-C5 -1°; C7-C8-N9-C10 -83°; C8-N9-C10-O11 166°; N9-C10-O12-H30 178° | 0.99
- 4: C1-C2-O3-C4 179°; C2-O3-C4-C5 2°; C7-C8-N9-C10 97°; C8-N9-C10-O11 167°; N9-C10-O12-H30 178° | 1.09
- 5: C1-C2-O3-C4 -180°; C2-O3-C4-C5 -1°; C7-C8-N9-C10 85°; C8-N9-C10-O11 10°; N9-C10-O12-H30 -179° | 2.56

## N[C@@H](C=O)c1[nH]nc(C/C(=N/O)C(F)(F)S)c1Cl

- 1: H19-N1-C2-C3 19°; N1-C2-C3-O4 -11°; N1-C2-C5-N6 -15°; N7-C8-C9-C10 20°; C8-C9-C10-N11 -117°; hydrogen bond N1-H···O4 2.17 Å | 0.00
- 2: H19-N1-C2-C3 20°; N1-C2-C3-O4 -11°; N1-C2-C5-N6 -17°; N7-C8-C9-C10 -103°; C8-C9-C10-N11 0°; hydrogen bond N1-H···O4 2.18 Å | 0.16
- 3: H19-N1-C2-C3 18°; N1-C2-C3-O4 -9°; N1-C2-C5-N6 -15°; N7-C8-C9-C10 66°; C8-C9-C10-N11 96°; hydrogen bond N1-H···O4 2.17 Å | 1.46
- 4: H19-N1-C2-C3 -80°; N1-C2-C3-O4 128°; N1-C2-C5-N6 -115°; N7-C8-C9-C10 -61°; C8-C9-C10-N11 112°; hydrogen bond N6-H···O4 2.10 Å | 1.78
- 5: H19-N1-C2-C3 163°; N1-C2-C3-O4 128°; N1-C2-C5-N6 -114°; N7-C8-C9-C10 -31°; C8-C9-C10-N11 113°; hydrogen bond N6-H···O4 2.11 Å | 2.11

## C=Cc1c[nH]c2cc(Cc3ccccc3)ccc12

- 1: C1-C2-C3-C4 178°; C7-C8-C9-C10 39°; C8-C9-C10-C11 63° | 0.00
- 2: C1-C2-C3-C4 174°; C7-C8-C9-C10 117°; C8-C9-C10-C11 124° | 0.08
- 3: C1-C2-C3-C4 -179°; C7-C8-C9-C10 60°; C8-C9-C10-C11 -119° | 0.18
- 4: C1-C2-C3-C4 14°; C7-C8-C9-C10 -9°; C8-C9-C10-C11 90° | 0.71

## CC(=O)Cc1ncccc1F

- 1: C1-C2-C4-C5 -173°; C2-C4-C5-N6 102° | 0.00
- 2: C1-C2-C4-C5 78°; C2-C4-C5-N6 -85° | 0.57
- 3: C1-C2-C4-C5 -37°; C2-C4-C5-N6 -77° | 0.70

19
CC(=O)Cc1ncccc1F conformer 1, 0.00 kcal/mol
C 0.342 -3.256 -0.740
C -0.156 -1.853 -0.514
O -1.319 -1.549 -0.639
C 0.906 -0.834 -0.121
C 0.321 0.489 0.251
N 0.230 0.793 1.547
C -0.329 1.958 1.888
C -0.823 2.870 0.966
C -0.731 2.567 -0.387
C -0.151 1.363 -0.721
F -0.029 1.019 -2.012
H -0.476 -3.890 -1.067
H 1.137 -3.256 -1.485
H 0.765 -3.647 0.186
H 1.593 -0.741 -0.965
H 1.473 -1.220 0.726
H -0.384 2.164 2.948
H -1.272 3.794 1.298
H -1.096 3.228 -1.158

19
CC(=O)Cc1ncccc1F conformer 2, 0.57 kcal/mol
C -2.312 -1.212 -0.887
C -1.701 -1.260 0.486
O -2.349 -1.119 1.497
C -0.194 -1.492 0.549
C 0.542 -0.222 0.224
N 0.758 0.072 -1.061
C 1.393 1.206 -1.362
C 1.850 2.105 -0.408
C 1.634 1.815 0.932
C 0.971 0.642 1.228
F 0.745 0.324 2.509
H -3.336 -0.859 -0.827
H -2.296 -2.218 -1.311
H -1.714 -0.582 -1.544
H 0.049 -1.831 1.552
H 0.094 -2.241 -0.187
H 1.545 1.398 -2.416
H 2.361 3.009 -0.705
H 1.962 2.465 1.730

19
CC(=O)Cc1ncccc1F conformer 3, 0.70 kcal/mol
C -0.185 -2.388 0.078
C 0.754 -1.885 1.142
O 1.574 -2.598 1.670
C 0.607 -0.428 1.570
C 0.278 0.498 0.438
N 1.276 0.838 -0.385
C 1.011 1.639 -1.417
C -0.253 2.147 -1.691
C -1.301 1.801 -0.849
C -1.010 0.968 0.211
F -2.001 0.595 1.040
H -0.089 -3.465 -0.014
H 0.059 -1.915 -0.874
H -1.213 -2.116 0.320
H -0.181 -0.398 2.324
H 1.545 -0.127 2.031
H 1.851 1.884 -2.054
H -0.413 2.794 -2.540
H -2.310 2.155 -1.000